# Enthalpies of isomers, calculated (gas phase, 298.15 K)

## C18H31NO2 (±4 kJ/mol)

{"isomer": "CC(C)[C@H]1CCC[C@H]2C[C@@H](OC(=O)C3CC3)CCC[C@H]2N1", "delta_h_relative_to_the_lowest_isomer_listed_kj_per_mol": 79}
{"isomer": "CC[C@]12CC[C@H]1CC[C@](NC(=O)C1CCCCC1)(OC)C2", "delta_h_relative_to_the_lowest_isomer_listed_kj_per_mol": 49}
{"isomer": "O=C(N[C@H]1CCO[C@H]2CCCCC[C@H]12)C1CCCCCC1", "delta_h_relative_to_the_lowest_isomer_listed_kj_per_mol": 0}

## C5H9NO3 (±1.7 kJ/mol)

{"isomer": "CC(=O)ON1CCCO1", "delta_h_relative_to_the_lowest_isomer_listed_kj_per_mol": 256}
{"isomer": "CC(=O)NC1COOC1", "delta_h_relative_to_the_lowest_isomer_listed_kj_per_mol": 245}
{"isomer": "COC(=O)N1CCCO1", "delta_h_relative_to_the_lowest_isomer_listed_kj_per_mol": 160}
{"isomer": "O=C(O)CN1CCCO1", "delta_h_relative_to_the_lowest_isomer_listed_kj_per_mol": 143}
{"isomer": "COC(=O)[C@H]1N[C@@H]1CO", "delta_h_relative_to_the_lowest_isomer_listed_kj_per_mol": 95}
{"isomer": "CC(=O)O[C@H]1N[C@H]1CO", "delta_h_relative_to_the_lowest_isomer_listed_kj_per_mol": 92}
{"isomer": "CC(=O)N[C@H]1COCO1", "delta_h_relative_to_the_lowest_isomer_listed_kj_per_mol": 24}
{"isomer": "CC1(C(N)=O)OCCO1", "delta_h_relative_to_the_lowest_isomer_listed_kj_per_mol": 0}

## C12H12N2 (±1 kJ/mol)

{"isomer": "C=CCN/C=C\\c1ccc(C#N)cc1", "delta_h_relative_to_the_lowest_isomer_listed_kj_per_mol": 4}
{"isomer": "C=CCN/C=C/c1ccc(C#N)cc1", "delta_h_relative_to_the_lowest_isomer_listed_kj_per_mol": 0}